# Geometry and vibrations (computed, gas phase, Å, at the energy minimum)

## N#Cc1ccc(C[C@H](Cl)C2CC2)cc1, C12H12ClN

Harmonic vibrations (cm^-1): 34, 44, 51, 95, 125, 152, 179, 208, 269, 276, 349, 378, 408, 426, 461, 504, 548, 564, 656, 708, 724, 766, 793, 821, 838, 841, 855, 877, 933, 954, 974, 983, 990, 1041, 1057, 1074, 1081, 1125, 1132, 1148, 1199, 1199, 1216, 1219, 1226, 1238, 1268, 1314, 1321, 1343, 1359, 1435, 1444, 1475, 1494, 1518, 1548, 1612, 1660, 2281, 3056, 3074, 3111, 3144, 3150, 3161, 3177, 3185, 3208, 3209, 3232, 3245
Zero-point energy: 549 kJ/mol
Entropy at 298.15 K (vibrations below 60 cm^-1 counted as 60): 479.3 J/(mol K)
Rotational constants (GHz): 1.428, 0.292, 0.267

26
C12H12ClN
C -2.1035 -1.4663 0.0687
C 1.4639 -0.7435 -1.0304
C 1.8473 0.3567 1.2200
C 2.0763 0.4226 -0.2560
H 1.8576 -1.6758 -0.6240
C -4.2502 -0.5254 -0.6456
C 0.6144 1.0071 1.7892
H -2.6303 -2.0871 0.7787
H 2.3925 1.5297 3.0210
C -0.7217 -1.5252 -0.0360
H 2.1804 -0.5622 1.6849
H -2.7139 0.8748 -2.3128
C -2.1513 0.2082 -1.6758
H -0.0475 1.5102 1.0993
H -0.2514 0.7533 -2.4916
H 1.7834 -0.6765 -2.0700
C -0.7697 0.1355 -1.7696
N -5.4037 -0.4692 -0.5598
H 2.2183 2.5164 1.5016
C -0.0378 -0.7249 -0.9500
H 1.7001 1.3686 -0.6461
C -2.8215 -0.5937 -0.7504
H 0.1185 0.5081 2.6074
H -0.1661 -2.1976 0.6038
C 1.9676 1.6100 2.0331
Cl 3.8483 0.4460 -0.5895

## N#Cc1ccc(C[C@H](Cl)CC(=O)O)cc1, C11H10ClNO2

Harmonic vibrations (cm^-1): 25, 38, 44, 57, 97, 124, 136, 173, 232, 266, 294, 340, 389, 408, 431, 456, 527, 531, 549, 575, 620, 656, 659, 709, 738, 755, 831, 855, 861, 895, 907, 960, 978, 992, 1042, 1070, 1118, 1132, 1164, 1182, 1199, 1220, 1224, 1240, 1277, 1316, 1326, 1335, 1354, 1393, 1428, 1446, 1464, 1483, 1549, 1614, 1662, 1809, 2281, 3050, 3067, 3100, 3109, 3122, 3177, 3191, 3209, 3211, 3767
Zero-point energy: 499 kJ/mol
Entropy at 298.15 K (vibrations below 60 cm^-1 counted as 60): 504.1 J/(mol K)
Rotational constants (GHz): 1.179, 0.236, 0.208

25
C11H10ClNO2
O -1.1584 -4.6696 -0.6367
H 3.1746 1.7206 0.9607
H 0.2472 -1.0469 -1.4492
C -0.5459 -3.4734 -0.6220
C 1.4895 3.0460 0.8397
H -1.9059 -0.3373 0.5756
C 1.3314 0.6524 0.6771
C -0.7855 -1.0325 -1.1098
H -1.5093 -2.6682 -2.3143
C 2.1041 1.7921 0.8359
C 2.2821 4.2297 1.0074
C -1.4001 -2.4110 -1.2604
H -0.5449 -5.2997 -0.2376
H -1.7251 2.0793 0.4019
Cl -1.6452 0.0934 -2.2109
C -0.8595 -0.5079 0.3195
C 0.1070 3.1495 0.6849
O 0.5552 -3.3067 -0.1640
H -0.4718 -1.2923 0.9713
H -2.4002 -2.4457 -0.8270
C -0.0529 0.7429 0.5211
H -0.3602 4.1233 0.6889
N 2.9238 5.1841 1.1441
H 1.8040 -0.3218 0.6773
C -0.6540 1.9999 0.5267

## NC(=O)[C@H](Cl)CC1CC1, C6H10ClNO

Harmonic vibrations (cm^-1): 59, 66, 98, 150, 230, 268, 283, 299, 386, 417, 498, 526, 631, 708, 759, 790, 801, 842, 872, 921, 954, 1018, 1049, 1056, 1084, 1105, 1142, 1166, 1206, 1228, 1253, 1268, 1302, 1357, 1405, 1434, 1474, 1481, 1521, 1616, 1758, 3046, 3096, 3118, 3144, 3149, 3171, 3231, 3244, 3606, 3746
Zero-point energy: 413 kJ/mol
Entropy at 298.15 K (vibrations below 60 cm^-1 counted as 60): 408.8 J/(mol K)
Rotational constants (GHz): 1.714, 1.124, 0.850

19
C6H10ClNO
H -0.2854 -1.7277 -0.3204
N -1.8041 1.8020 0.1961
C 1.1784 -0.2488 0.1533
C 2.1630 -0.7294 -0.8727
H 0.3702 -1.8646 1.3120
Cl -0.7888 0.4534 2.5928
C -1.1827 -0.4204 1.0713
C 1.1893 0.3621 -1.2216
H 1.9927 -1.7054 -1.3031
C -1.7784 0.4733 -0.0130
H -2.1977 2.3838 -0.5200
H 1.5823 0.3590 0.9512
O -2.1927 -0.0622 -1.0249
C 0.0461 -1.1559 0.5487
H 0.3699 0.1131 -1.8795
H -1.9570 -1.1329 1.3430
H 1.5726 1.3655 -1.3264
H -1.4786 2.1995 1.0563
H 3.2008 -0.4644 -0.7430

## NC(=O)[C@H](Cl)Cc1ccccc1, C9H10ClNO

Harmonic vibrations (cm^-1): 33, 55, 82, 86, 194, 219, 266, 310, 379, 388, 414, 425, 491, 530, 563, 628, 635, 709, 713, 760, 774, 820, 864, 879, 942, 979, 993, 1008, 1017, 1024, 1052, 1105, 1108, 1173, 1202, 1210, 1228, 1245, 1291, 1336, 1367, 1372, 1408, 1481, 1490, 1535, 1617, 1632, 1655, 1757, 3063, 3117, 3118, 3176, 3179, 3188, 3197, 3207, 3602, 3740
Zero-point energy: 461 kJ/mol
Entropy at 298.15 K (vibrations below 60 cm^-1 counted as 60): 440.8 J/(mol K)
Rotational constants (GHz): 1.236, 0.636, 0.519

22
C9H10ClNO
C -0.8581 2.2066 0.5354
C -1.2115 -1.9008 -0.7182
H -2.6998 -2.0212 0.6396
C 0.1326 2.5620 1.4444
H -1.8079 2.7226 0.5404
C 0.8275 -0.6006 -1.3885
H 0.4913 -2.7104 -1.6660
H 0.3117 -0.3950 -2.3265
O -1.8952 -1.6544 -1.6955
Cl 1.1949 -2.5032 0.5481
H 2.5371 0.3764 0.4826
C -0.6281 1.1930 -0.3879
H 2.1346 2.1800 2.1186
H -1.1050 -2.2579 1.2987
C 0.5946 0.5195 -0.4121
H -1.3987 0.9195 -1.0971
H 1.8908 -0.7067 -1.5998
C 0.3019 -1.9555 -0.9074
C 1.5842 0.8885 0.4982
N -1.7093 -2.1172 0.5113
H -0.0443 3.3518 2.1606
C 1.3566 1.9031 1.4211